Geometry, computed (gas phase, Å, at the energy minimum)

7
CHBr2NO2
N 0.04 0.76 -0.60
O -0.67 -1.27 0.10
H -0.36 -2.04 0.60
C 0.31 -0.36 0.21
Br -1.74 1.18 -0.94
Br 1.09 2.24 -0.18
O 1.32 -0.50 0.83
SMILES: O=C(O)N(Br)Br